Effects of one substituent (calculated, isolated molecules, 298.15 K, machine-learned potential, ±0.6 kcal/mol)

**Bond dissociation enthalpy**

substituent	molecule	product	bond dissociation enthalpy (kcal/mol)
vinyl	C=CC1CCN(C(C)C)C1	C=CC1C[CH]N(C(C)C)C1 + [H]	90.7
hydroxymethyl	CC(C)N1CCC(CO)C1	CC(C)N1[CH]CC(CO)C1 + [H]	92.5
carbamoyl	CC(C)N1CCC(C(N)=O)C1	CC(C)N1[CH]CC(C(N)=O)C1 + [H]	93.9
acetyl	CC(=O)C1CCN(C(C)C)C1	CC(=O)C1C[CH]N(C(C)C)C1 + [H]	91.5
methylsulfonyl	CC(C)N1CCC(S(C)(=O)=O)C1	CC(C)N1[CH]CC(S(C)(=O)=O)C1 + [H]	91.5
ethyl	CCC1CCN(C(C)C)C1	CCC1C[CH]N(C(C)C)C1 + [H]	90.7
ethynyl	C#CC1CCN(C(C)C)C1	C#CC1C[CH]N(C(C)C)C1 + [H]	90.9
tert-butyl	CC(C)N1CCC(C(C)(C)C)C1	CC(C)N1[CH]CC(C(C)(C)C)C1 + [H]	91.3
trifluoromethyl	CC(C)N1CCC(C(F)(F)F)C1	CC(C)N1[CH]CC(C(F)(F)F)C1 + [H]	91.8
amino	CC(C)N1CCC(N)C1	CC(C)N1[CH]CC(N)C1 + [H]	91.5
chloro	CC(C)N1CCC(Cl)C1	CC(C)N1[CH]CC(Cl)C1 + [H]	91.1
hydroxy	CC(C)N1CCC(O)C1	CC(C)N1[CH]CC(O)C1 + [H]	91.4

**Deprotonation enthalpy**

substituent	molecule	product	deprotonation enthalpy (kcal/mol)
2-furyl	COC(O)(Cc1ccco1)[Si](C)(C)C	COC([O-])(Cc1ccco1)[Si](C)(C)C	355.3
4-fluorophenyl	COC(O)(Cc1ccc(F)cc1)[Si](C)(C)C	COC([O-])(Cc1ccc(F)cc1)[Si](C)(C)C	352.2
methylsulfonyl	COC(O)(CS(C)(=O)=O)[Si](C)(C)C	COC([O-])(CS(C)(=O)=O)[Si](C)(C)C	342.5
trifluoromethoxy	COC(O)(COC(F)(F)F)[Si](C)(C)C	COC([O-])(COC(F)(F)F)[Si](C)(C)C	349.9
propynyl	CC#CCC(O)(OC)[Si](C)(C)C	CC#CCC([O-])(OC)[Si](C)(C)C	357.5
H	COC(C)(O)[Si](C)(C)C	COC(C)([O-])[Si](C)(C)C	360.6

substituent	molecule	product	deprotonation enthalpy (kcal/mol)
methoxycarbonyl	COC(=O)c1cccc(NCC(=O)O)c1	COC(=O)c1cccc(N[CH-]C(=O)O)c1	355.7
benzyl	O=C(O)CNc1cccc(Cc2ccccc2)c1	O=C(O)[CH-]Nc1cccc(Cc2ccccc2)c1	358.1
ethyl	CCc1cccc(NCC(=O)O)c1	CCc1cccc(N[CH-]C(=O)O)c1	358.9
carboxy	O=C(O)CNc1cccc(C(=O)O)c1	O=C(O)[CH-]Nc1cccc(C(=O)O)c1	354.2
hydroxymethyl	O=C(O)CNc1cccc(CO)c1	O=C(O)[CH-]Nc1cccc(CO)c1	356.5
methyl	Cc1cccc(NCC(=O)O)c1	Cc1cccc(N[CH-]C(=O)O)c1	359.1
acetyl	CC(=O)c1cccc(NCC(=O)O)c1	CC(=O)c1cccc(N[CH-]C(=O)O)c1	354.6
acetamido	CC(=O)Nc1cccc(NCC(=O)O)c1	CC(=O)Nc1cccc(N[CH-]C(=O)O)c1	355.7
aminomethyl	NCc1cccc(NCC(=O)O)c1	NCc1cccc(N[CH-]C(=O)O)c1	357.2
nitro	O=C(O)CNc1cccc([N+](=O)[O-])c1	O=C(O)[CH-]Nc1cccc([N+](=O)[O-])c1	350.3
methylthio	CSc1cccc(NCC(=O)O)c1	CSc1cccc(N[CH-]C(=O)O)c1	357.0
cyclopropyl	O=C(O)CNc1cccc(C2CC2)c1	O=C(O)[CH-]Nc1cccc(C2CC2)c1	358.9